Dissociation curves (calculated, isolated molecules, molecules kept rigid in the shapes that they have in contact, zero with the same shapes far apart, machine-learned potential, ±0.1 kcal/mol)

**c1ccsc1 and N#N, S···N**

distance (Å): energy (kcal/mol)
3.32: -0.6
3.52: -1.3
3.72: -1.5
3.92: -1.4
4.12: -1.2
4.42: -1.0
4.72: -0.7
5.22: -0.4
5.72: -0.3
6.72: -0.1
7.72: 0.0
9.72: 0.0

**C#C[C@@H](Cl)CC and Br, Cl···Br**

3.38: -1.7
3.58: -3.5
3.78: -3.9
3.98: -3.6
4.18: -3.2
4.48: -2.4
4.78: -1.7
5.28: -1.0
5.78: -0.6
6.78: -0.2
7.78: -0.1
9.78: 0.0

**Oc1ccccn1 and C[N+](=O)[O-], H···O**

1.49: -2.6
1.69: -7.0
1.89: -8.0
2.09: -7.5
2.29: -6.5
2.59: -4.8
2.89: -3.5
3.39: -2.0
3.89: -1.2
4.89: -0.5
5.89: -0.2
7.89: -0.1

**COCN(C)C and COC, C···C**

3.03: -1.0
3.23: -3.1
3.43: -3.6
3.63: -3.3
3.83: -2.9
4.13: -2.1
4.43: -1.5
4.93: -0.8
5.43: -0.5
6.43: -0.2
7.43: -0.1
9.43: 0.0

**CNC(C)=O and NO, O···H**

1.37: -3.4
1.57: -12.0
1.77: -13.8
1.97: -12.9
2.17: -11.0
2.47: -8.0
2.77: -5.7
3.27: -3.2
3.77: -1.8
4.77: -0.7
5.77: -0.3
7.77: -0.1

**C[C@@H](O)C(=O)O and C#N, O···H**

1.62: -2.1
1.82: -5.0
2.02: -5.7
2.22: -5.3
2.42: -4.7
2.72: -3.6
3.02: -2.8
3.52: -1.8
4.02: -1.2
5.02: -0.6
6.02: -0.4
8.02: -0.2